Computed conformers (gas phase, atoms numbered as in the SMILES, hydrogens last, ±0.1 kcal/mol)

CC(=O)Nc1cc(S(=O)(=O)CC#N)cs1

conformer: shape | energy above the lowest (kcal/mol)
1: C1-C2-N4-C5 178°; C2-N4-C5-C6 -179°; C6-C7-S8-O9 33°; C7-S8-C11-C12 59° | 0.00
2: C1-C2-N4-C5 -178°; C2-N4-C5-C6 178°; C6-C7-S8-O9 24°; C7-S8-C11-C12 -60° | 0.90
3: C1-C2-N4-C5 176°; C2-N4-C5-C6 10°; C6-C7-S8-O9 33°; C7-S8-C11-C12 -59° | 2.60
4: C1-C2-N4-C5 -177°; C2-N4-C5-C6 180°; C6-C7-S8-O9 -163°; C7-S8-C11-C12 -178° | 2.82
5: C1-C2-N4-C5 -178°; C2-N4-C5-C6 -8°; C6-C7-S8-O9 30°; C7-S8-C11-C12 57° | 3.85

CC(=O)Nc1cc(S)c(B(O)O)cc1NS(=O)(=O)c1nnn[nH]1

1: C1-C2-N4-C5 174°; C2-N4-C5-C6 -28°; C6-C7-S8-H29 43°; C7-C9-B10-O11 13°; C9-B10-O11-H30 -1°; hydrogen bond N4-H···N20 2.05 Å | 0.00
2: C1-C2-N4-C5 -174°; C2-N4-C5-C6 31°; C6-C7-S8-H29 114°; C7-C9-B10-O11 -12°; C9-B10-O11-H30 1°; hydrogen bond N4-H···N20 2.06 Å | 0.47
3: C1-C2-N4-C5 -176°; C2-N4-C5-C6 -4°; C6-C7-S8-H29 -2°; C7-C9-B10-O11 4°; C9-B10-O11-H30 -180° | 3.93
4: C1-C2-N4-C5 -170°; C2-N4-C5-C6 115°; C6-C7-S8-H29 -170°; C7-C9-B10-O11 168°; C9-B10-O11-H30 176°; hydrogen bond N23-H···O3 1.79 Å | 4.23
5: C1-C2-N4-C5 -175°; C2-N4-C5-C6 22°; C6-C7-S8-H29 166°; C7-C9-B10-O11 30°; C9-B10-O11-H30 180°; hydrogen bond N4-H···O18 2.11 Å | 6.39

CC(=O)Nc1cc(S)cc(/C=C\C2CCCC2)c1

1: C1-C2-N4-C5 175°; C2-N4-C5-C6 -163°; C6-C7-S8-H24 174°; C9-C10-C11-C12 144°; C11-C12-C13-C14 109° | 0.00
2: C1-C2-N4-C5 177°; C2-N4-C5-C6 4°; C6-C7-S8-H24 -6°; C9-C10-C11-C12 142°; C11-C12-C13-C14 108° | 1.83
3: C1-C2-N4-C5 177°; C2-N4-C5-C6 2°; C6-C7-S8-H24 1°; C9-C10-C11-C12 -143°; C11-C12-C13-C14 141° | 1.85
4: C1-C2-N4-C5 -176°; C2-N4-C5-C6 179°; C6-C7-S8-H24 -173°; C9-C10-C11-C12 -39°; C11-C12-C13-C14 107° | 2.26